Bonds broken and formed, calculated (isolated molecules, 298.15 K, bond dissociation enthalpies in kJ/mol, machine-learned potential, ±2 kJ/mol)

CCC1CC(C(=O)O)CO1 + ClCl -> CCC1CC(C(=O)O)C(Cl)O1 + Cl
Broken: C-H in CCC1CC(C(=O)O)CO1 393.0, Cl-Cl in ClCl 242.0
Formed: C-Cl in CCC1CC(C(=O)O)C(Cl)O1 344.7, H-Cl in Cl 431.1
ΔH = 635.0 - 775.8 = -140.8 kJ/mol